Reaction enthalpies from bond strengths (computed, isolated molecules, 298.15 K, bond dissociation enthalpies in kJ/mol, ±3 kJ/mol)

COC(O)(CBr)c1ccccc1 + chlorine (ClCl) -> COC(O)(CBr)c1ccc(Cl)cc1 + hydrogen chloride (Cl): ΔH -122.8 kJ/mol
  broken: C-H in COC(O)(CBr)c1ccccc1 472.5, Cl-Cl in chlorine (ClCl) 242.0
  formed: C-Cl in COC(O)(CBr)c1ccc(Cl)cc1 406.2, H-Cl in hydrogen chloride (Cl) 431.1

COC(O)(CC(=O)O)Cc1ccc([N+](=O)[O-])cc1 + methane (C) -> COC(C)(O)Cc1ccc([N+](=O)[O-])cc1 + acetic acid (CC(=O)O): ΔH 10.9 kJ/mol
  broken: C-C in COC(O)(CC(=O)O)Cc1ccc([N+](=O)[O-])cc1 359.7, C-H in methane (C) 438.0
  formed: C-C in COC(C)(O)Cc1ccc([N+](=O)[O-])cc1 374.2, C-H in acetic acid (CC(=O)O) 412.6

COC(O)(CC(F)(F)F)SC + hydrogen ([H][H]) -> methanol (CO) + CSC(O)CC(F)(F)F: ΔH -33.9 kJ/mol
  broken: O-C in COC(O)(CC(F)(F)F)SC 349.1, H-H in hydrogen ([H][H]) 435.4
  formed: O-H in methanol (CO) 438.1, C-H in CSC(O)CC(F)(F)F 380.3

COC(O)(CC(F)(F)F)c1ccc(C)cc1 + hydrogen ([H][H]) -> fluoroform (FC(F)F) + COC(C)(O)c1ccc(C)cc1: ΔH -22.9 kJ/mol
  broken: C-C in COC(O)(CC(F)(F)F)c1ccc(C)cc1 419.4, H-H in hydrogen ([H][H]) 435.4
  formed: C-H in fluoroform (FC(F)F) 446.1, C-H in COC(C)(O)c1ccc(C)cc1 431.6

COC(O)(CC(F)(F)F)c1ccc(N)cc1 + methane (C) -> CCC(F)(F)F + COC(O)c1ccc(N)cc1: ΔH 17.3 kJ/mol
  broken: C-C in COC(O)(CC(F)(F)F)c1ccc(N)cc1 341.6, C-H in methane (C) 438.0
  formed: C-C in CCC(F)(F)F 392.8, C-H in COC(O)c1ccc(N)cc1 369.5